Electron affinities of radicals, calculated (gas phase, 298.15 K, ±0.5 kcal/mol)

| radical | anion | electron affinity (kcal/mol) |
| --- | --- | --- |
| CC(C)(C)[CH]S(=O)(=O)NCCN | CC(C)(C)[CH-]S(=O)(=O)NCCN | 47.0 |
| CC(C)(C)[CH]S(=O)(=O)NCN | CC(C)(C)[CH-]S(=O)(=O)NCN | 47.0 |
| CC(C)(C)[CH]S(=O)(=O)NCc1ccccc1 | CC(C)(C)[CH-]S(=O)(=O)NCc1ccccc1 | 48.6 |
| CC(C)(C)[CH]S(=O)(=O)NCCl | CC(C)(C)[CH-]S(=O)(=O)NCCl | 50.8 |
| CC(C)(C)[CH]S(=O)(=O)NCCO | CC(C)(C)[CH-]S(=O)(=O)NCCO | 53.0 |
| CC(C)(C)[CH]S(=O)(=O)NCS | CC(C)(C)[CH-]S(=O)(=O)NCS | 53.4 |
| CC(C)(C)CS(=O)(=O)NC[S] | CC(C)(C)CS(=O)(=O)NC[S-] | 68.9 |
| CC(C)(C)CS(=O)(=O)[N]Cc1ccccc1 | CC(C)(C)CS(=O)(=O)[N-]Cc1ccccc1 | 71.8 |
| CC(C)(C)CS(=O)(=O)[N]CCN | CC(C)(C)CS(=O)(=O)[N-]CCN | 71.9 |
| CC(C)(C)CS(=O)(=O)[N]CN | CC(C)(C)CS(=O)(=O)[N-]CN | 72.5 |
| CC(C)(C)CS(=O)(=O)[N]CCO | CC(C)(C)CS(=O)(=O)[N-]CCO | 74.6 |
| CC(C)(C)CS(=O)(=O)[N]CS | CC(C)(C)CS(=O)(=O)[N-]CS | 74.9 |